**Calculated bond lengths and angles (isolated molecules, atoms numbered as in the SMILES, hydrogens last)**

**O=[N+]([O-])c1cnc2c(OCc3ccccc3)noc2c1**

| bond | length (Å) |
| --- | --- |
| O1=N2 | 1.221 |
| N2-O3 | 1.221 |
| N2-C4 | 1.468 |
| C4:C5 | 1.405 |
| C5:N6 | 1.327 |
| N6:C7 | 1.335 |
| C7:C8 | 1.440 |
| C8-O9 | 1.322 |
| O9-C10 | 1.448 |
| C10-C11 | 1.499 |
| C11:C12 | 1.392 |
| C12:C13 | 1.391 |
| C13:C14 | 1.390 |
| C14:C15 | 1.392 |
| C15:C16 | 1.388 |
| C8:N17 | 1.305 |
| N17:O18 | 1.419 |
| O18:C19 | 1.342 |
| C19:C20 | 1.385 |
| C20:C4 | 1.382 |
| C19:C7 | 1.388 |
| C16:C11 | 1.395 |

| angle | value (degrees) |
| --- | --- |
| O1-N2-O3 | 125.2 |
| O1-N2-C4 | 117.3 |
| O3-N2-C4 | 117.4 |
| N2-C4-C5 | 118.5 |
| N2-C4-C20 | 118.3 |
| C5-C4-C20 | 123.2 |
| C4-C5-N6 | 122.6 |
| C5-N6-C7 | 114.7 |
| N6-C7-C8 | 131.7 |
| N6-C7-C19 | 125.5 |
| C8-C7-C19 | 102.8 |
| C7-C8-O9 | 124.0 |
| C7-C8-N17 | 111.5 |
| O9-C8-N17 | 124.5 |

**CS[C@@]1(NN)C[C@@H]1/N=C/c1cccc(C(=O)O)c1**

| bond | length (Å) |
| --- | --- |
| C1-S2 | 1.801 |
| S2-C3 | 1.779 |
| C3-N4 | 1.431 |
| N4-N5 | 1.425 |
| C3-C6 | 1.506 |
| C6-C7 | 1.515 |
| C7-N8 | 1.418 |
| N8=C9 | 1.274 |
| C9-C10 | 1.467 |
| C10:C11 | 1.400 |
| C11:C12 | 1.386 |
| C12:C13 | 1.393 |
| C13:C14 | 1.392 |
| C14-C15 | 1.483 |
| C15=O16 | 1.205 |
| C15-O17 | 1.348 |
| C14:C18 | 1.394 |
| C7-C3 | 1.511 |
| C18:C10 | 1.390 |

| angle | value (degrees) |
| --- | --- |
| C1-S2-C3 | 98.6 |
| S2-C3-N4 | 114.9 |
| S2-C3-C6 | 115.3 |
| S2-C3-C7 | 117.5 |
| N4-C3-C6 | 120.7 |
| N4-C3-C7 | 117.3 |
| C6-C3-C7 | 60.3 |
| C3-N4-N5 | 114.2 |
| C3-C6-C7 | 60.0 |
| C6-C7-N8 | 116.5 |
| C6-C7-C3 | 59.7 |
| N8-C7-C3 | 116.8 |
| C7-N8-C9 | 117.3 |
| N8-C9-C10 | 122.3 |